Geometry of C=C(C)/C=C\F, C5H7F, calculated (isolated molecules, Å, at the energy minimum):

Rotational constants (GHz): 7.069, 2.518, 1.878

13
C5H7F
C 0.48 -0.46 0.94
H 0.61 2.15 1.22
H 0.02 -0.49 -1.89
C 0.14 1.84 0.30
H -0.97 0.98 -1.86
F -0.08 -2.45 -0.20
C -0.01 0.54 -0.01
H -0.21 2.61 -0.37
C 0.45 -1.79 0.84
H 0.94 -0.09 1.84
H -1.54 -0.51 -1.09
H 0.84 -2.46 1.59
C -0.66 0.11 -1.29